## Calculated conformers (gas phase, atoms numbered as in the SMILES, hydrogens last, machine-learned potential, ±0.1 kcal/mol)

### CC(C)/N=C\C=C/S

conformer: shape | ΔE (kcal/mol)
1: C1-C2-N4-C5 93°; N4-C5-C6-C7 176°; C6-C7-S8-H19 175° | 0.00
2: C1-C2-N4-C5 -90°; N4-C5-C6-C7 -179°; C6-C7-S8-H19 -177° | 0.01
3: C1-C2-N4-C5 -147°; N4-C5-C6-C7 167°; C6-C7-S8-H19 -10° | 0.58

### CC(C)/N=C\C=C\S

1: C1-C2-N4-C5 -89°; N4-C5-C6-C7 180°; C6-C7-S8-H19 0° | 0.00
2: C1-C2-N4-C5 -150°; N4-C5-C6-C7 -180°; C6-C7-S8-H19 -179° | 0.25
3: C1-C2-N4-C5 -106°; N4-C5-C6-C7 40°; C6-C7-S8-H19 2° | 3.76
4: C1-C2-N4-C5 -65°; N4-C5-C6-C7 -180°; C6-C7-S8-H19 0° | 4.14

### CS[C@H](Br)CCC(C)(C)C

1: C1-S2-C3-Br4 -64°; S2-C3-C5-C6 -171°; C3-C5-C6-C7 177°; C5-C6-C7-C8 -179° | 0.00
2: C1-S2-C3-Br4 -68°; S2-C3-C5-C6 56°; C3-C5-C6-C7 175°; C5-C6-C7-C8 -64° | 0.09
3: C1-S2-C3-Br4 -65°; S2-C3-C5-C6 -67°; C3-C5-C6-C7 -175°; C5-C6-C7-C8 -60° | 0.22
4: C1-S2-C3-Br4 71°; S2-C3-C5-C6 -59°; C3-C5-C6-C7 -178°; C5-C6-C7-C8 -180° | 0.34
5: C1-S2-C3-Br4 69°; S2-C3-C5-C6 -165°; C3-C5-C6-C7 -179°; C5-C6-C7-C8 -58° | 0.68

### Fc1ccc(-c2cccc(CCl)c2)cc1

1: C4-C5-C6-C7 -42°; C9-C10-C11-Cl12 -96° | 0.00
2: C4-C5-C6-C7 -140°; C9-C10-C11-Cl12 -83° | 0.11